Enthalpies of isomers (calculated, isolated molecules, 298.15 K)

C8H10N6O3S (±0.8 kcal/mol)

isomer: relative enthalpy (kcal/mol)
- C[C@H](Nc1nnccc1S(C)(=O)=O)c1nnon1: 77.7
- NS(=O)(=O)Cc1cn(C=O)nc1Cc1ncn[nH]1: 0.0
- CS[C@H](Oc1cc([N+](=O)[O-])nn1C)n1ccnn1: 107.1
- NS(=O)(=O)/C=C/c1nc(OCc2ccn[nH]2)n[nH]1: 26.8
- CON/C(=N\c1cnno1)OCCc1ncsn1: 80.0

C10H13NO2Si (±0.6 kcal/mol)

- Nc1ccc([C@H]2COC(=O)[C@@H]2[SiH3])cc1: 0.0
- CO[C@](O)(C[SiH3])c1ccc(C#N)cc1: 19.0

C12H14F3NO (±0.3 kcal/mol)

- CO/C(CC(F)(F)F)=N\Cc1ccc(C)cc1: 5.2
- CO/C(CC(F)(F)F)=N/Cc1ccc(C)cc1: 0.0

C10H16N4OS (±0.3 kcal/mol)

- CCO/C=C/[C@H]1C[C@H](Nc2ncsn2)CN1: 3.2
- CCO/C=C\[C@H]1C[C@H](Nc2ncsn2)CN1: 2.8
- CCO/C=C/[C@H]1C[C@@H](Nc2ncsn2)CN1: 0.0
- CCO/C=C\[C@H]1C[C@@H](Nc2ncsn2)CN1: 1.9